Proton affinities, calculated (gas phase, 298.15 K, machine-learned potential, ±0.6 kcal/mol)

CC(=O)Oc1c[nH]c2cc(Br)ccc12:

ion formed: atom, proton affinity (kcal/mol)
- CC(=[OH+])Oc1c[nH]c2cc(Br)ccc12: O, 200.6
- CC(=O)[OH+]c1c[nH]c2cc(Br)ccc12: O, 181.7

Clc1ccc(CSSCc2ccco2)cc1:

- Clc1ccc(C[SH+]SCc2ccco2)cc1: S, 197.0
- Clc1ccc(CS[SH+]Cc2ccco2)cc1: S, 194.9

C=CC(CC#N)OC(=O)CC(C)=O:

- C=CC(CC#N)OC(=[OH+])CC(C)=O: O, 209.9
- C=CC(CC#N)OC(=O)CC(C)=[OH+]: O, 209.1
- C=CC(CC#[NH+])OC(=O)CC(C)=O: N, 195.2